Reaction enthalpies from bond strengths, computed (gas phase, 298.15 K, bond dissociation enthalpies in kJ/mol, ±2 kJ/mol):

C#CCC1CCC(C2CC2)C1 + hydrogen chloride, Cl → chloromethylacetylene, C#CCCl + cyclopropylcyclopentane, C1CCC(C2CC2)C1: ΔH 56 kJ/mol
  broken: C-C in C#CCC1CCC(C2CC2)C1 318, Cl-H in hydrogen chloride, Cl 431
  formed: C-Cl in chloromethylacetylene, C#CCCl 291, C-H in cyclopropylcyclopentane, C1CCC(C2CC2)C1 402

C#CCC1CCC(CCl)C1 + hydrogen chloride, Cl → dichloromethane, ClCCl + propargylcyclopentane, C#CCC1CCCC1: ΔH 58 kJ/mol
  broken: C-C in C#CCC1CCC(CCl)C1 359, Cl-H in hydrogen chloride, Cl 431
  formed: C-Cl in dichloromethane, ClCCl 330, C-H in propargylcyclopentane, C#CCC1CCCC1 402